Calculated electron affinities of radicals (isolated molecules, 298.15 K, machine-learned potential, ±0.5 kcal/mol)

{"radical": "CC(C)c1ccnc(C[NH])n1", "anion": "CC(C)c1ccnc(C[NH-])n1", "electron_affinity_kcal_per_mol": 23.2}